A relaxed molecule: calculated positions (Å); atoms in the order of the SMILES, hydrogens last

{"atoms": ["C", "C", "O", "S", "C", "P", "C", "C", "H", "H", "H", "H", "H", "H", "H", "H", "H", "H", "H"],
 "positions": [[0.636, -2.436, -1.949], [0.353, -1.844, -0.592], [1.028, -2.069, 0.382], [-1.075, -0.793, -0.575], [-1.077, -0.293, 1.16], [-0.321, 1.334, 1.606], [1.304, 1.206, 0.772], [-1.183, 2.435, 0.417], [-0.073, -2.096, -2.699], [0.593, -3.52, -1.866], [1.646, -2.158, -2.242], [-2.118, -0.283, 1.483], [-0.553, -1.078, 1.706], [1.201, 0.957, -0.285], [1.91, 0.446, 1.262], [1.813, 2.167, 0.861], [-2.24, 2.503, 0.678], [-1.087, 2.085, -0.61], [-0.756, 3.433, 0.494]]}

SMILES: CC(=O)SCP(C)C